Computed conformers (isolated molecules, atoms numbered as in the SMILES, hydrogens last, ±0.4 kJ/mol):

**C=C(C)CC#CC(C)C**

conformer: shape; ΔE (kJ/mol)
1: C1-C2-C4-C5 0°; 0.0
2: C1-C2-C4-C5 121°; 1.3
3: C1-C2-C4-C5 121°; 1.3
4: C1-C2-C4-C5 121°; 1.4

**CP(C)(=O)c1cccc(CCO)c1**

conformer: shape | ΔE (kJ/mol)
1: C1-P2-C5-C6 -52°; C8-C9-C10-C11 96°; C9-C10-C11-O12 -62°; C10-C11-O12-H27 62° | 0.0
2: C1-P2-C5-C6 124°; C8-C9-C10-C11 82°; C9-C10-C11-O12 62°; C10-C11-O12-H27 -61° | 0.2
3: C1-P2-C5-C6 125°; C8-C9-C10-C11 97°; C9-C10-C11-O12 -62°; C10-C11-O12-H27 60° | 1.4
4: C1-P2-C5-C6 -54°; C8-C9-C10-C11 90°; C9-C10-C11-O12 -178°; C10-C11-O12-H27 -66° | 4.3
5: C1-P2-C5-C6 123°; C8-C9-C10-C11 84°; C9-C10-C11-O12 180°; C10-C11-O12-H27 179° | 5.1